**Bond strengths, calculated (gas phase, 298.15 K, ±0.02 eV)**

Fc1scnc1C(F)F:

bond,radicals formed,bond dissociation enthalpy (eV)
C-H,F[C](F)c1ncsc1F + hydrogen atom ([H]),4.430
C-C,Fc1[c]ncs1 + F[CH]F,4.656
C-F,F[CH]c1ncsc1F + fluorine atom ([F]),4.691
C-H,Fc1s[c]nc1C(F)F + hydrogen atom ([H]),4.830
C-F,fluorine atom ([F]) + FC(F)c1[c]scn1,5.328

Fc1snc(Br)c1OC(F)(F)F:

bond,radicals formed,bond dissociation enthalpy (eV)
C-O,[O]c1c(Br)nsc1F + F[C](F)F,3.338
C-Br,Fc1sn[c]c1OC(F)(F)F + bromine atom ([Br]),3.433
C-O,Fc1[c]c(Br)ns1 + [O]C(F)(F)F,4.742
C-F,fluorine atom ([F]) + FC(F)(F)Oc1[c]snc1Br,5.278
C-F,F[C](F)Oc1c(Br)nsc1F + fluorine atom ([F]),5.547